## Conformers, calculated (isolated molecules, atoms numbered as in the SMILES, hydrogens last, from a machine-learned potential, ±0.1 kcal/mol)

### FC(F)(F)c1ccc([C@@H]2CC[C@@H]([SiH3])C2)cc1

conformer	shape	ΔE (kcal/mol)
1	F1-C2-C5-C6 83°; C7-C8-C9-C10 64°	0.00
2	F1-C2-C5-C6 22°; C7-C8-C9-C10 61°	0.06
3	F1-C2-C5-C6 57°; C7-C8-C9-C10 -170°	0.62
4	F1-C2-C5-C6 -31°; C7-C8-C9-C10 53°	1.17

### FC(F)[C@@H]1CC[C@@H](Br)C1

conformer	shape	ΔE (kcal/mol)
1	F1-C2-C4-C5 58°	0.00
2	F1-C2-C4-C5 177°	0.56
3	F1-C2-C4-C5 64°	2.50

### FC(F)[C@@H]1CC[C@H](Br)C1

conformer	shape	ΔE (kcal/mol)
1	F1-C2-C4-C5 -61°	0.00
2	F1-C2-C4-C5 -178°	1.62